Electron affinities of radicals (calculated, isolated molecules, 298.15 K, machine-learned potential, ±0.5 kcal/mol):

| radical | anion | electron affinity (kcal/mol) |
| --- | --- | --- |
| CN(C)C1(C(F)F)CC[N]C1 | CN(C)C1(C(F)F)CC[N-]C1 | 25.8 |
| C#CCC[C](C)C(N)=O | C#CCC[C-](C)C(N)=O | 33.5 |
| CC(C)(C)CO[CH]S(C)(=O)=O | CC(C)(C)CO[CH-]S(C)(=O)=O | 42.4 |
| CSC=C(C)[CH]C#N | CSC=C(C)[CH-]C#N | 43.0 |
| [CH2]S(=O)(=O)COCC(C)(C)C | [CH2-]S(=O)(=O)COCC(C)(C)C | 54.9 |
| CC1=CC(C2CC2)=N[N]1 | Cc1cc(C2CC2)n[n-]1 | 58.7 |
| CC(C)([CH]C(N)=O)c1cnc(NS(=O)(=O)c2cnc[nH]2)cn1 | CC(C)([CH-]C(N)=O)c1cnc(NS(=O)(=O)c2cnc[nH]2)cn1 | 66.6 |
| C#CCCC(C)C([NH])=O | C#CCCC(C)C([NH-])=O | 70.7 |
| O=Cc1cc([S])no1 | O=Cc1cc([S-])no1 | 72.5 |
| [C]#CCCC(C)C(N)=O | [C-]#CCCC(C)C(N)=O | 79.8 |
| CC(C)(CC([NH])=O)c1cnc(NS(=O)(=O)c2cnc[nH]2)cn1 | CC(C)(CC([NH-])=O)c1cnc(NS(=O)(=O)c2cnc[nH]2)cn1 | 80.0 |
| CC(C)(CC(N)=O)c1cnc([N]S(=O)(=O)c2cnc[nH]2)cn1 | CC(C)(CC(N)=O)c1cnc([N-]S(=O)(=O)c2cnc[nH]2)cn1 | 89.5 |
| CC(C)(CC(N)=O)c1cnc(NS(=O)(=O)C2=CN=C[N]2)cn1 | CC(C)(CC(N)=O)c1cnc(NS(=O)(=O)c2cnc[n-]2)cn1 | 95.7 |